Geometry (calculated, gas phase, Å, at the energy minimum)

CCO[C@H]1SC[C@H]([C@H](Oc2nnc[nH]2)C(F)(F)F)C[C@@H]1C(=O)OC, C13H18F3N3O4S:

Rotational constants (GHz): 0.274, 0.163, 0.115

42
CCO[C@H]1SC[C@H]([C@H](Oc2nnc[nH]2)C(F)(F)F)C[C@@H]1C(=O)OC
H 2.58 0.24 -0.32
S -0.82 1.32 0.55
H 1.02 -1.19 1.36
O -1.32 -3.11 0.34
H -1.88 -0.79 0.67
H -0.08 -0.69 -1.43
C 0.55 -4.92 0.62
O 0.86 -3.52 0.73
O 0.43 1.48 -2.56
C -1.46 4.33 -2.49
H -1.91 2.41 -3.34
H 2.22 2.17 -1.80
H -1.29 0.28 4.98
H 1.40 -1.61 -1.16
N -0.43 4.76 -1.84
C 1.69 1.23 -1.95
H 1.24 2.44 0.29
C -2.20 -0.15 3.08
F 2.71 1.25 -4.07
N 0.48 3.71 -1.76
C 1.56 0.48 -0.63
F 3.67 0.10 -2.52
C 0.23 -1.26 0.62
N -1.28 3.02 -2.86
C 0.76 -0.82 -0.75
H -0.17 -5.21 1.38
H 1.38 1.11 1.44
H 0.15 -5.15 -0.36
H -2.34 4.90 -2.72
H -1.87 -1.38 4.82
H -2.39 0.89 2.83
C -0.06 2.71 -2.37
C 0.98 1.40 0.47
O -0.97 -0.56 2.50
H 1.50 -5.43 0.77
C -2.09 -0.34 4.58
C -0.20 -2.71 0.56
F 1.86 -0.62 -3.45
C -0.94 -0.42 1.10
C 2.48 0.47 -3.01
H -3.03 -0.06 5.06
H -3.01 -0.76 2.67

CCO[C@H]1SC[C@H]([C@@H](Oc2nnc[nH]2)C(F)(F)F)C[C@H]1C(=O)OC, C13H18F3N3O4S:

Rotational constants (GHz): 0.348, 0.144, 0.117

42
CCO[C@H]1SC[C@H]([C@@H](Oc2nnc[nH]2)C(F)(F)F)C[C@H]1C(=O)OC
O 1.93 1.56 2.64
H 1.86 1.16 -1.28
H -2.85 0.93 2.86
N -0.42 -3.88 -1.33
O -0.84 2.11 1.29
H -2.09 -0.52 -1.64
O 2.61 2.54 0.74
H -1.85 1.15 -1.13
H -3.34 2.49 3.54
N -1.36 -3.95 -3.32
H 0.45 -1.82 -0.81
H 0.44 2.10 -0.93
N -0.99 -5.14 -1.51
F 2.21 -2.62 -2.67
F 2.15 -0.57 -3.31
C -0.66 -3.21 -2.42
H -0.85 2.36 3.33
H 1.40 -0.24 0.77
C 2.81 2.44 3.34
H -2.07 -5.98 -3.12
H 3.84 2.28 3.03
C -1.49 2.57 2.47
C -0.37 0.79 1.35
C -1.44 0.14 -1.08
C 1.93 1.73 1.31
H -0.24 0.47 2.39
F 2.80 -1.07 -1.31
O -0.33 -1.95 -2.72
H -1.65 -3.66 -4.23
C -2.88 2.00 2.68
C 1.93 -1.39 -2.27
C -0.02 0.14 -1.65
C -1.54 -5.15 -2.68
H -3.50 2.18 1.80
H 2.69 2.20 4.39
H -0.08 0.53 -2.67
C 0.50 -1.28 -1.76
C 0.87 1.10 -0.85
S -1.51 -0.43 0.63
H 2.54 3.48 3.15
C 0.98 0.75 0.63
H -1.54 3.65 2.35

CCO[C@H]1SC[C@@H]([C@H](Oc2nnc[nH]2)C(F)(F)F)C[C@H]1C(=O)OC, C13H18F3N3O4S:

Rotational constants (GHz): 0.258, 0.163, 0.130

42
CCO[C@H]1SC[C@@H]([C@H](Oc2nnc[nH]2)C(F)(F)F)C[C@H]1C(=O)OC
H -3.88 1.11 -3.02
H -2.63 -1.14 0.40
N 0.49 3.26 1.07
O -2.84 -1.17 -2.35
F 1.19 1.82 4.47
H -2.69 2.45 -2.94
N 2.57 2.83 0.49
C -1.77 -0.88 -0.22
C -2.82 1.37 -2.96
C -0.92 0.17 0.48
H 0.79 -1.88 2.72
H -1.67 -2.90 -0.96
H 1.31 -1.35 1.13
S -0.48 -2.94 1.08
H 0.97 -3.70 -1.24
F -0.27 0.24 4.68
H 2.53 -2.02 -2.22
C 0.63 -2.97 -1.98
H -0.15 -3.45 -2.59
H -0.36 1.76 2.52
C 0.44 -1.54 1.75
C 1.47 2.41 1.16
C -2.35 -0.42 -1.55
C 0.31 0.89 2.50
O -2.27 0.90 -1.72
O 1.49 1.23 1.78
C 1.77 -2.49 -2.84
C -1.00 -2.17 -0.48
C 2.20 4.05 -0.02
F 1.75 -0.21 4.05
H -1.50 1.09 0.60
H -2.29 0.93 -3.80
O 0.07 -1.85 -1.32
H -0.07 0.42 -0.15
H -1.28 -0.51 2.49
H 2.23 -3.33 -3.36
C 0.76 0.68 3.94
C -0.42 -0.29 1.85
H 2.85 4.67 -0.61
H 1.42 -1.77 -3.57
H 3.45 2.36 0.43
N 0.97 4.33 0.30

C=C(C)c1cc(Oc2ccccc2)no1, C12H11NO2:

Rotational constants (GHz): 2.255, 0.260, 0.245

26
C=C(C)c1cc(Oc2ccccc2)no1
C 1.35 1.27 -3.16
H -0.46 2.34 -0.99
H 2.56 0.89 -4.83
C -1.35 -2.49 3.93
H 2.48 -0.46 -3.57
H -0.60 -1.07 5.35
N 0.58 -0.70 -0.23
C -1.66 -2.72 2.59
H -2.06 -3.68 2.29
C -0.85 -1.25 4.31
C -0.10 0.38 0.03
H -1.51 -3.27 4.66
C 0.83 0.79 -1.89
H -0.18 2.70 -3.65
C 2.18 0.52 -3.89
H 1.22 3.39 -2.84
H -0.25 0.71 3.64
C -0.95 -0.51 2.04
H 1.33 2.91 -4.54
H -1.70 -1.90 0.60
C 0.90 2.65 -3.57
C -0.64 -0.25 3.37
C -1.47 -1.73 1.64
O 1.18 -0.44 -1.47
C 0.00 1.37 -0.97
O -0.82 0.56 1.16